One bond to hydrogen stretched or pressed: computed positions (Å) and forces (eV/Å, ±0.009); atoms in the order of the SMILES, hydrogens last

| molecule | bond | relaxed length (Å) | length (Å) | force on H, away from its neighbour (eV/Å) | energy above the relaxed shape (eV) |
| --- | --- | --- | --- | --- | --- |
| C#CCCCCN | N7–H18 | 1.011 | 0.932 | 4.564 | 0.168 |
| C=C[C@@H]1NC(=O)[C@@H]1[C@H]1CO1 | C1–H11 | 1.079 | 0.992 | 4.002 | 0.161 |

**C#CCCCCN**

18
positions, forces
C 2.312 -0.019 2.138 -0.001 0.000 0.002
C 1.874 0.398 1.094 0.007 0.001 0.014
C 1.307 0.902 -0.156 -0.002 -0.005 -0.001
C -0.181 1.242 -0.042 0.020 -0.024 0.019
C -1.037 0.079 0.447 0.003 -0.013 -0.010
C -0.889 -1.191 -0.379 0.135 0.011 -0.025
N -1.155 -0.924 -1.793 4.132 -1.404 0.551
H 2.710 -0.382 3.053 -0.005 0.005 -0.015
H 1.452 0.158 -0.941 -0.003 0.005 0.001
H 1.861 1.791 -0.462 -0.001 -0.002 -0.002
H -0.303 2.083 0.642 -0.003 0.008 0.002
H -0.522 1.562 -1.025 -0.010 0.013 -0.016
H -0.783 -0.155 1.482 -0.006 0.006 -0.006
H -2.086 0.388 0.442 -0.010 0.011 0.009
H -1.539 -1.963 0.047 -0.018 -0.011 -0.003
H 0.133 -1.562 -0.296 -0.024 -0.004 0.025
H -1.034 -1.766 -2.340 0.100 0.018 0.019
H -2.042 -0.662 -1.904 -4.313 1.385 -0.565

**C=C[C@@H]1NC(=O)[C@@H]1[C@H]1CO1**

19
positions, forces
C 2.265 1.186 -0.646 -2.980 0.475 2.441
C 1.008 1.106 -1.077 -0.025 0.002 0.061
C -0.198 1.270 -0.214 -0.025 0.033 -0.017
N 0.049 1.531 1.204 -0.023 -0.046 -0.006
C -0.622 0.435 1.672 0.022 0.027 -0.015
O -0.857 0.027 2.777 -0.002 -0.002 0.003
C -0.943 -0.032 0.238 0.004 -0.025 -0.001
C -0.356 -1.342 -0.169 0.031 0.033 0.012
C -1.185 -2.539 -0.245 -0.036 -0.011 0.007
O -0.794 -1.846 -1.435 -0.002 0.001 0.000
H 3.028 1.066 -1.268 3.075 -0.487 -2.515
H 2.489 1.379 0.394 -0.059 0.008 0.021
H 0.803 0.899 -2.121 0.004 0.002 0.004
H -0.887 1.989 -0.664 0.012 -0.019 0.014
H 0.408 2.338 1.687 0.005 0.010 0.004
H -2.010 -0.014 0.024 -0.008 0.004 -0.002
H 0.707 -1.464 0.009 -0.016 -0.002 -0.003
H -0.730 -3.511 -0.112 0.000 0.002 -0.001
H -2.238 -2.465 0.002 0.023 -0.005 -0.009